Calculated positions (Å), relaxed molecules. Atoms in the order of the SMILES, hydrogens last

**Cc1ccc(C[C@@H](O)[C@H](O)F)cc1**

atom x y z
C1 -4.111 0.275 0.397
C2 -2.650 0.370 0.060
C3 -1.768 1.069 0.882
C4 -0.411 1.138 0.583
C5 0.102 0.513 -0.551
C6 1.572 0.561 -0.868
C7 2.296 -0.709 -0.452
O8 3.656 -0.568 -0.849
C9 2.269 -0.938 1.051
O10 2.946 0.031 1.740
F11 2.882 -2.178 1.260
C12 -0.780 -0.185 -1.376
C13 -2.134 -0.254 -1.075
H14 -4.715 0.177 -0.503
H15 -4.308 -0.595 1.024
H16 -4.446 1.156 0.940
H17 -2.145 1.570 1.763
H18 0.257 1.686 1.235
H19 1.729 0.686 -1.939
H20 2.042 1.407 -0.366
H21 1.839 -1.576 -0.937
H22 4.093 -1.409 -0.687
H23 1.263 -1.012 1.456
H24 3.727 0.249 1.217
H25 -0.405 -0.669 -2.269
H26 -2.802 -0.793 -1.735

Bonds of each atom but hydrogen, with their lengths:
C1: C2 1.502, H14 1.088, H15 1.090, H16 1.088
C2: C1 1.502, C3 1.394, C13 1.394
C3: C2 1.394, C4 1.391, H17 1.081
C4: C3 1.391, C5 1.393, H18 1.082
C5: C4 1.393, C6 1.505, C12 1.395
C6: C5 1.505, C7 1.520, H19 1.090, H20 1.090
C7: C6 1.520, O8 1.424, C9 1.521, H21 1.094
O8: C7 1.424, H22 0.962
C9: C7 1.521, O10 1.368, F11 1.399, H23 1.087
O10: C9 1.368, H24 0.965
F11: C9 1.399
C12: C5 1.395, C13 1.389, H25 1.083
C13: C2 1.394, C12 1.389, H26 1.083

Aromatic bonds: C2:C3, C2:C13, C3:C4, C4:C5, C5:C12, C12:C13

Angles: C1–C2–C3 121°, C1–C2–C13 121°, C3–C2–C13 118°, C2–C3–C4 121°, C3–C4–C5 121°, C4–C5–C6 121°, C4–C5–C12 118°, C6–C5–C12 121°, C5–C6–C7 112°, C6–C7–O8 107°, C6–C7–C9 113°, O8–C7–C9 108°, C7–C9–O10 112°, C7–C9–F11 106°, O10–C9–F11 110°, C5–C12–C13 121°, C2–C13–C12 121°

**NC1=C[C@@H]2C=CC[C@H]1C2**

atom x y z
N1 1.504 2.052 0.292
C2 0.838 0.852 0.531
C3 1.340 -0.372 0.748
C4 0.207 -1.383 0.644
C5 -0.011 -1.728 -0.816
C6 -0.549 -0.820 -1.636
C7 -0.970 0.551 -1.167
C8 -0.660 0.771 0.325
C9 -0.981 -0.516 1.090
H10 2.480 2.034 0.538
H11 1.046 2.856 0.692
H12 2.388 -0.632 0.810
H13 0.349 -2.274 1.251
H14 0.300 -2.694 -1.192
H15 -0.687 -1.048 -2.686
H16 -2.044 0.673 -1.334
H17 -0.474 1.314 -1.771
H18 -1.186 1.652 0.698
H19 -0.946 -0.342 2.165
H20 -1.943 -0.946 0.816

Bonds of each atom but hydrogen, with their lengths:
N1: C2 1.393, H10 1.007, H11 1.008
C2: N1 1.393, C3 1.341, C8 1.514
C3: C2 1.341, C4 1.522, H12 1.082
C4: C3 1.522, C5 1.516, C9 1.537, H13 1.087
C5: C4 1.516, C6 1.337, H14 1.082
C6: C5 1.337, C7 1.509, H15 1.083
C7: C6 1.509, C8 1.540, H16 1.094, H17 1.092
C8: C2 1.514, C7 1.540, C9 1.531, H18 1.092
C9: C4 1.537, C8 1.531, H19 1.090, H20 1.089

Double bonds: C2=C3, C5=C6

Angles: N1–C2–C3 129°, N1–C2–C8 120°, C3–C2–C8 110°, C2–C3–C4 108°, C3–C4–C5 109°, C3–C4–C9 100°, C5–C4–C9 107°, C4–C5–C6 120°, C5–C6–C7 123°, C6–C7–C8 112°, C2–C8–C7 110°, C2–C8–C9 101°, C7–C8–C9 109°, C4–C9–C8 100°